# Geometry (computed, isolated molecules, Å, at the energy minimum)

18
C6H8BNO2
H 2.6117 -1.7393 -1.2024
C 0.5467 -0.0188 -1.0428
H -0.3346 -0.8083 2.1114
N -2.3315 2.2425 -0.6163
H 1.2571 -0.2558 -1.8272
C -1.3416 1.3050 -0.3388
H 2.3572 -2.9930 1.8395
H -2.0339 0.9087 1.6555
O 2.6456 -2.1781 -0.3535
C 0.6060 -0.6798 0.1890
C -0.4034 0.9540 -1.3122
H -2.0939 2.9091 -1.3306
O 1.6538 -2.3471 1.7502
C -0.3493 -0.3174 1.1480
C -1.3063 0.6515 0.8962
B 1.6725 -1.7639 0.5174
H -2.7305 2.6862 0.1933
H -0.4258 1.4444 -2.2767
SMILES: Nc1ccc(B(O)O)cc1

18
C7H10O
C -0.9240 -1.2817 -1.8833
H 1.6548 -0.2633 0.1021
H -0.7145 1.3797 2.5352
C 0.1902 1.2560 0.5602
H -0.9822 -1.0657 -2.9424
H -0.7284 -2.8585 -0.3901
C -1.0171 0.5640 -0.0259
H 0.3466 -0.0114 2.3045
H 1.4865 0.9598 -1.1561
O -0.7056 -3.6075 -2.2641
H 2.3310 1.3477 0.3464
C -0.9788 -0.3371 -0.9694
C 0.2138 1.0458 2.0724
H 1.0370 1.6002 2.5216
H 0.0619 2.3259 0.3695
C 1.4915 0.7998 -0.0790
H -1.9875 0.8358 0.3779
C -0.7752 -2.6894 -1.4794
SMILES: CC(C)C=C=CC=O